Vibrations, calculated (gas phase, harmonic)

NC(=O)c1c(Cl)cc(C(F)(F)F)cc1C#Cn1cnnc1O, C12H6ClF3N4O2:

Harmonic vibrations (cm^-1): 1, 21, 30, 41, 58, 98, 103, 127, 144, 154, 191, 203, 245, 260, 267, 284, 304, 336, 363, 370, 404, 426, 429, 468, 501, 525, 554, 562, 566, 573, 586, 621, 646, 653, 677, 692, 711, 735, 748, 763, 800, 803, 870, 904, 922, 937, 947, 1028, 1090, 1115, 1148, 1186, 1194, 1210, 1216, 1227, 1245, 1265, 1304, 1345, 1394, 1400, 1425, 1490, 1509, 1542, 1604, 1634, 1656, 1667, 1740, 2323, 3222, 3223, 3278, 3570, 3592, 3730
Zero-point energy: 462 kJ/mol
Entropy at 298.15 K (vibrations below 60 cm^-1 counted as 60): 601.2 J/(mol K)
Rotational constants (GHz): 0.395, 0.138, 0.106

NC(=O)c1c(/N=N/c2cncnn2)ccc2ccccc12, C14H10N6O:

Harmonic vibrations (cm^-1): 27, 32, 35, 54, 83, 99, 141, 164, 179, 185, 228, 254, 302, 347, 356, 384, 386, 399, 446, 495, 506, 528, 539, 560, 581, 600, 622, 634, 671, 701, 703, 762, 766, 778, 801, 810, 843, 855, 886, 902, 940, 971, 976, 997, 1004, 1004, 1042, 1045, 1051, 1093, 1110, 1150, 1161, 1166, 1178, 1208, 1232, 1253, 1283, 1292, 1343, 1376, 1400, 1420, 1435, 1440, 1462, 1494, 1520, 1555, 1564, 1597, 1623, 1633, 1636, 1667, 1762, 3180, 3183, 3190, 3201, 3202, 3211, 3215, 3224, 3589, 3728
Zero-point energy: 596 kJ/mol
Entropy at 298.15 K (vibrations below 60 cm^-1 counted as 60): 552.5 J/(mol K)
Rotational constants (GHz): 0.838, 0.156, 0.136

NC(=O)c1c(NO)n[nH]c1S(=O)(=O)[C@]1(C(=O)O)CN1, C7H9N5O6S:

Harmonic vibrations (cm^-1): 29, 42, 62, 80, 82, 116, 140, 170, 176, 208, 220, 235, 255, 266, 280, 298, 315, 337, 367, 384, 394, 423, 472, 500, 521, 565, 589, 601, 635, 649, 667, 703, 707, 732, 743, 748, 751, 806, 870, 910, 917, 938, 1000, 1026, 1064, 1088, 1116, 1146, 1149, 1177, 1191, 1240, 1266, 1290, 1293, 1347, 1350, 1384, 1396, 1410, 1427, 1474, 1507, 1513, 1558, 1582, 1646, 1728, 1842, 3132, 3237, 3498, 3533, 3547, 3622, 3625, 3691, 3826
Zero-point energy: 519 kJ/mol
Entropy at 298.15 K (vibrations below 60 cm^-1 counted as 60): 563.6 J/(mol K)
Rotational constants (GHz): 0.572, 0.267, 0.227

NC(=O)c1c(O)cccc1C(F)(F)F, C8H6F3NO2:

Harmonic vibrations (cm^-1): 65, 82, 100, 160, 191, 237, 264, 297, 336, 366, 371, 416, 442, 484, 528, 540, 552, 599, 615, 658, 663, 727, 733, 778, 799, 814, 833, 919, 940, 1001, 1084, 1106, 1131, 1150, 1164, 1211, 1229, 1273, 1334, 1366, 1388, 1445, 1495, 1527, 1625, 1639, 1660, 1720, 3199, 3216, 3236, 3442, 3608, 3748
Zero-point energy: 362 kJ/mol
Entropy at 298.15 K (vibrations below 60 cm^-1 counted as 60): 442.9 J/(mol K)
Rotational constants (GHz): 0.980, 0.669, 0.440